# Computed electron affinities of radicals (isolated molecules, 298.15 K, machine-learned potential, ±2 kJ/mol)

radical           anion              electron affinity (kJ/mol)
N#C[CH]CC(=O)CCO  N#C[CH-]CC(=O)CCO  196
N#CC[CH]C(=O)CCO  N#CC[CH-]C(=O)CCO  271
N#CCCC(=O)[CH]CO  N#CCCC(=O)[CH-]CO  256
N#CCCC(=O)CC[O]   N#CCCC(=O)CC[O-]   268